Bond dissociation enthalpies, calculated (gas phase, 298.15 K, from a machine-learned potential, ±2 kJ/mol):

C=COCC=C[Si](C)(C)C

| bond | radicals formed | bond dissociation enthalpy (kJ/mol) |
| --- | --- | --- |
| C-H | [CH]=COCC=C[Si](C)(C)C + hydrogen atom, [H] | 472 |
| C-H | C=[C]OCC=C[Si](C)(C)C + hydrogen atom, [H] | 459 |
| C-H | C=COC[C]=C[Si](C)(C)C + hydrogen atom, [H] | 446 |
| C-H | C=COCC=[C][Si](C)(C)C + hydrogen atom, [H] | 429 |
| C-Si | [CH]=CCOC=C + C[Si](C)C | 429 |
| C-H | [CH2][Si](C)(C)C=CCOC=C + hydrogen atom, [H] | 424 |
| C-O | vinyl radical, [CH]=C + C[Si](C)(C)C=CC[O] | 422 |
| C-C | [CH2]OC=C + [CH]=C[Si](C)(C)C | 401 |
| C-Si | C=COCC=C[Si](C)C + methyl radical, [CH3] | 382 |
| C-H | C=CO[CH]C=C[Si](C)(C)C + hydrogen atom, [H] | 343 |
| C-O | C=C[O] + [CH2]C=C[Si](C)(C)C | 210 |

CC(CCCO)C(=O)O

| bond | radicals formed | bond dissociation enthalpy (kJ/mol) |
| --- | --- | --- |
| C-O | CC([C]=O)CCCO + hydroxyl radical, [OH] | 458 |
| O-H | CC(CCCO)C([O])=O + hydrogen atom, [H] | 458 |
| O-H | CC(CCC[O])C(=O)O + hydrogen atom, [H] | 440 |
| C-H | [CH2]C(CCCO)C(=O)O + hydrogen atom, [H] | 424 |
| C-H | CC([CH]CCO)C(=O)O + hydrogen atom, [H] | 414 |
| C-H | CC(C[CH]CO)C(=O)O + hydrogen atom, [H] | 411 |
| C-H | CC(CC[CH]O)C(=O)O + hydrogen atom, [H] | 399 |
| C-O | [CH2]CCC(C)C(=O)O + hydroxyl radical, [OH] | 397 |
| C-C | C[CH]CCCO + O=[C]O | 386 |
| C-H | C[C](CCCO)C(=O)O + hydrogen atom, [H] | 381 |
| C-C | [CH2]C(C)C(=O)O + [CH2]CO | 380 |
| C-C | [CH2]CC(C)C(=O)O + [CH2]O | 365 |
| C-C | methyl radical, [CH3] + O=C(O)[CH]CCCO | 349 |
| C-C | C[CH]C(=O)O + [CH2]CCO | 346 |

Brc1nc(C2CC2)c[nH]1

| bond | radicals formed | bond dissociation enthalpy (kJ/mol) |
| --- | --- | --- |
| C-H | Brc1nc(C2CC2)[c][nH]1 + hydrogen atom, [H] | 501 |
| C-C | Brc1n[c]c[nH]1 + [CH]1CC1 | 492 |
| C-H | Brc1nc(C2[CH]C2)c[nH]1 + hydrogen atom, [H] | 451 |
| C-H | Brc1nc([C]2CC2)c[nH]1 + hydrogen atom, [H] | 412 |
| N-H | BrC1=NC(C2CC2)=C[N]1 + hydrogen atom, [H] | 358 |
| C-Br | bromine atom, [Br] + [c]1nc(C2CC2)c[nH]1 | 341 |

ON=CC(O)OB(O)c1cncs1

| bond | radicals formed | bond dissociation enthalpy (kJ/mol) |
| --- | --- | --- |
| B-O | ON=CC(O)O[B]c1cncs1 + hydroxyl radical, [OH] | 622 |
| B-O | [O]C(O)C=NO + O[B]c1cncs1 | 577 |
| C-B | O[B]OC(O)C=NO + [c]1cncs1 | 543 |
| O-H | [O]B(OC(O)C=NO)c1cncs1 + hydrogen atom, [H] | 492 |
| C-H | ON=CC(O)OB(O)c1[c]ncs1 + hydrogen atom, [H] | 475 |
| C-H | ON=CC(O)OB(O)c1cn[c]s1 + hydrogen atom, [H] | 467 |
| O-H | [O]C(C=NO)OB(O)c1cncs1 + hydrogen atom, [H] | 457 |
| C-H | ON=[C]C(O)OB(O)c1cncs1 + hydrogen atom, [H] | 452 |
| C-C | [CH]=NO + O[CH]OB(O)c1cncs1 | 396 |
| O-H | [O]N=CC(O)OB(O)c1cncs1 + hydrogen atom, [H] | 359 |
| C-O | ON=C[CH]OB(O)c1cncs1 + hydroxyl radical, [OH] | 358 |
| C-H | ON=C[C](O)OB(O)c1cncs1 + hydrogen atom, [H] | 332 |
| C-O | O[CH]C=NO + [O]B(O)c1cncs1 | 331 |
| N-O | hydroxyl radical, [OH] + [N]=CC(O)OB(O)c1cncs1 | 267 |